Reaction thermochemistry, calculated (isolated molecules, 298.15 K, machine-learned potential, ±0.03 eV)

reaction: type, heat of reaction (eV)
- CC + Cc1cccc(O)c1 ⇌ CCc1cccc(O)c1 + C: reverse of the exchange of groups with methane, -0.113
- CCc1cc(O)ccc1[N+](=O)[O-] + O ⇌ CCc1cccc(O)c1 + O[N+](=O)[O-]: reverse of the nitration of the aromatic ring with nitric acid, 1.263
- CCc1cc(O)ccc1Cl + Cl ⇌ CCc1cccc(O)c1 + ClCl: reverse of the chlorination of the aromatic ring, 1.278
- CCc1cccc(O)c1Cl + Cl ⇌ CCc1cccc(O)c1 + ClCl: reverse of the chlorination of the aromatic ring, 1.358
- Oc1cccc(CCCl)c1 + Cl ⇌ CCc1cccc(O)c1 + ClCl: reverse of the chlorination of a saturated carbon, 1.253
- CC(Cl)c1cccc(O)c1 + Cl ⇌ CCc1cccc(O)c1 + ClCl: reverse of the chlorination of a saturated carbon, 1.312
- CCc1cc(O)cc([N+](=O)[O-])c1 + O ⇌ CCc1cccc(O)c1 + O[N+](=O)[O-]: reverse of the nitration of the aromatic ring with nitric acid, 1.339